## Heats of reaction (computed, isolated molecules, 298.15 K, ±4 kJ/mol)

reaction: type, ΔH (kJ/mol)
CC(=O)Nc1ccc2ccc(C(N)=O)cc2n1 + chlorine (ClCl) -> CC(=O)Nc1ccc2cc(Cl)c(C(N)=O)cc2n1 + hydrogen chloride (Cl): chlorination of the aromatic ring, -107
CC(=O)Nc1ccc2ccc(C(N)=O)nc2c1 + nitric acid (O[N+](=O)[O-]) -> CC(=O)Nc1ccc2c([N+](=O)[O-])cc(C(N)=O)nc2c1 + water (O): nitration of the aromatic ring with nitric acid, -104
CC(=O)Nc1ccc2ccc(C)cc2n1 + chlorine (ClCl) -> Cc1ccc2ccc(NC(=O)CCl)nc2c1 + hydrogen chloride (Cl): chlorination of a saturated carbon, -110
CC(=O)Nc1ccc2ccc(C)nc2c1 + nitric acid (O[N+](=O)[O-]) -> CC(=O)Nc1cc2nc(C)ccc2cc1[N+](=O)[O-] + water (O): nitration of the aromatic ring with nitric acid, -121